**Calculated enthalpies of homolysis of NCOC(=O)OCc1ccc(N)cc1 (isolated molecules, 298.15 K, ±0.6 kcal/mol)**

| bond | radicals formed | enthalpy of homolysis (kcal/mol) |
| --- | --- | --- |
| C-N | [NH2] + [CH2]OC(=O)OCc1ccc(N)cc1 | 92.9 |
| C-O | [CH2]N + Nc1ccc(COC([O])=O)cc1 | 89.1 |
| C-O | NC[O] + Nc1ccc(CO[C]=O)cc1 | 102.9 |
| C-O | NCO[C]=O + Nc1ccc(C[O])cc1 | 103.5 |
| C-O | NCOC([O])=O + [CH2]c1ccc(N)cc1 | 78.2 |
| C-C | [CH2]OC(=O)OCN + Nc1cc[c]cc1 | 103.8 |
| C-N | NCOC(=O)OCc1cc[c]cc1 + [NH2] | 104.6 |
| N-H | [NH]COC(=O)OCc1ccc(N)cc1 + [H] | 105.0 |
| C-H | N[CH]OC(=O)OCc1ccc(N)cc1 + [H] | 99.3 |
| C-H | NCOC(=O)O[CH]c1ccc(N)cc1 + [H] | 88.3 |
| C-H | NCOC(=O)OCc1[c]cc(N)cc1 + [H] | 113.6 |
| C-H | NCOC(=O)OCc1c[c]c(N)cc1 + [H] | 113.3 |
| N-H | [NH]c1ccc(COC(=O)OCN)cc1 + [H] | 91.3 |